A distorted molecule, calculated positions (Å) and forces (eV/Å, ±0.009). Atoms in the order of the SMILES, hydrogens last

COC(=O)/C=C\C=N\CC(=O)O:

Energy above the relaxed shape: 0.553 eV

21
positions, forces
C -1.622 3.325 -2.630 -1.772 -2.084 1.102
O -0.384 2.790 -2.215 1.393 0.105 0.316
C -0.385 1.753 -1.354 -3.679 -0.174 -0.704
O -1.475 1.258 -1.005 2.407 0.613 -0.126
C 0.966 1.326 -1.056 1.493 -0.321 0.858
C 1.300 0.320 -0.202 -2.940 0.814 -1.096
C 0.321 -0.545 0.461 2.418 -1.703 0.770
N 0.870 -1.525 1.177 -2.366 2.454 -1.005
C -0.128 -2.338 1.865 0.843 -1.312 0.402
C 0.618 -3.415 2.721 -3.373 0.693 -1.040
O -0.003 -4.246 3.320 0.113 -0.295 0.443
O 1.887 -3.337 2.645 2.725 -0.813 0.752
H -1.433 4.142 -3.258 0.402 0.849 -0.883
H -2.211 2.504 -3.124 0.488 0.976 0.247
H -2.212 3.647 -1.755 0.280 -0.097 -0.338
H 1.775 1.914 -1.507 -0.517 -0.268 0.101
H 2.289 0.068 -0.050 1.913 -0.354 0.357
H -0.740 -0.408 0.262 0.069 -0.017 0.357
H -0.792 -1.804 2.534 0.030 0.355 0.008
H -0.743 -2.878 1.146 -0.050 -0.087 0.007
H 2.121 -2.600 2.083 0.124 0.668 -0.530